**Electron affinities of radicals, computed (gas phase, 298.15 K, ±0.02 eV)**

radical: anion; electron affinity (eV)
- CC(=O)[C](N)C(=O)O: CC(=O)[C-](N)C(=O)O; 2.286